Isomers, calculated (isolated molecules, 298.15 K)

**C11H11FO3 (±1 kJ/mol)**

isomer                     ΔH relative to the lowest isomer listed (kJ/mol)
O=C(O)CCO/C=C/c1ccc(F)cc1  0
O=C(O)CCO/C=C\c1ccc(F)cc1  1

**C16H24N2O3S (±1.3 kJ/mol)**

isomer                                             ΔH relative to the lowest isomer listed (kJ/mol)
O=S(=O)(N[C@@H]1CCC[C@H]2CCCOC[C@@H]2N1)c1ccccc1   0
O=S(=O)(N[C@@H]1CCC[C@H]2CCCOC[C@H]2N1)c1ccccc1    3
O=S(=O)(N[C@@H]1CCC[C@@H]2CCCOC[C@H]2N1)c1ccccc1   6
O=S(=O)(N[C@@H]1CCC[C@@H]2CCCOC[C@@H]2N1)c1ccccc1  8

**C3H4N2O (±1.2 kJ/mol)**

isomer       ΔH relative to the lowest isomer listed (kJ/mol)
Oc1ncc[nH]1  0
Oc1c[nH]cn1  12
Nc1cocn1     50
Nc1ccon1     138

**C16H26N2O2 (±1.3 kJ/mol)**

isomer                                         ΔH relative to the lowest isomer listed (kJ/mol)
C#C[C@@H]1CCCC[C@H](NC(=O)NCC2CCC2)[C@H]1OC    0
C#C[C@@H]1CCCC[C@@H](NC(=O)NCC2CCC2)[C@H]1OC   3
C#C[C@@H]1CCCC[C@H](NC(=O)NCC2CCC2)[C@@H]1OC   9
C#C[C@@H]1CCCC[C@@H](NC(=O)NCC2CCC2)[C@@H]1OC  10

**C10H7NO2S (±3 kJ/mol)**

isomer                                                       ΔH relative to the lowest isomer listed (kJ/mol)
O=C(O)c1ccc2ccc(S)nc2c1                                      0
O=C(O)c1ccc2ccc(S)cc2n1                                      7
O=C(O)c1csc(-c2ccccc2)n1                                     23
O=[N+]([O-])c1ccc(-c2cccs2)cc1 (2-(4-nitrophenyl)thiophene)  351
O=[N+]([O-])c1ccc(-c2ccccc2)s1                               365
O=[N+]([O-])c1cscc1-c1ccccc1                                 374

**C13H12F2 (±1 kJ/mol)**

isomer                      ΔH relative to the lowest isomer listed (kJ/mol)
FC/C=C/C=C/C=C/c1ccc(F)cc1  0
FC/C=C/C=C\C=C\c1ccc(F)cc1  5
FC/C=C/C=C/C=C\c1ccc(F)cc1  10
FC/C=C/C=C\C=C/c1ccc(F)cc1  16